Reaction enthalpies from bond strengths (calculated, gas phase, 298.15 K, bond dissociation enthalpies in kcal/mol, ±0.6 kcal/mol)

CC(=O)CS(=O)(=O)NCO + Cl -> CC(=O)C(Cl)S(=O)(=O)NCO + [H][H]; broken C-H in CC(=O)CS(=O)(=O)NCO 101.6, Cl-H in Cl 103.0; formed C-Cl in CC(=O)C(Cl)S(=O)(=O)NCO 77.4, H-H in [H][H] 104.1; ΔH 204.6 - 181.5 = 23.1 kcal/mol

CC(=O)Oc1cccc(C=CC[N+](=O)[O-])c1 + ClCl -> CC(=O)Oc1cc(C=CC[N+](=O)[O-])ccc1Cl + Cl; broken C-H in CC(=O)Oc1cccc(C=CC[N+](=O)[O-])c1 114.2, Cl-Cl in ClCl 57.8; formed C-Cl in CC(=O)Oc1cc(C=CC[N+](=O)[O-])ccc1Cl 97.1, H-Cl in Cl 103.0; ΔH 172.0 - 200.1 = -28.1 kcal/mol